Computed conformers of C#C/C=C/[C@@H](C=O)CN (gas phase, atoms numbered as in the SMILES, hydrogens last, machine-learned potential, ±0.4 kJ/mol)

| conformer | shape | relative energy (kJ/mol) |
| --- | --- | --- |
| 1 | C3-C4-C5-C6 110°; C4-C5-C6-O7 114°; C4-C5-C8-N9 176°; C5-C8-N9-H17 -166° | 0.0 |
| 2 | C3-C4-C5-C6 101°; C4-C5-C6-O7 129°; C4-C5-C8-N9 -59°; C5-C8-N9-H17 -78° | 0.1 |
| 3 | C3-C4-C5-C6 117°; C4-C5-C6-O7 121°; C4-C5-C8-N9 67°; C5-C8-N9-H17 -66° | 3.2 |
| 4 | C3-C4-C5-C6 -33°; C4-C5-C6-O7 118°; C4-C5-C8-N9 173°; C5-C8-N9-H17 60° | 5.5 |
| 5 | C3-C4-C5-C6 116°; C4-C5-C6-O7 117°; C4-C5-C8-N9 65°; C5-C8-N9-H17 63° | 6.3 |